A relaxed molecule, calculated positions (Å). Atoms in the order of the SMILES, hydrogens last

{"atoms": ["O", "C", "C", "C", "C", "C", "C", "C", "B", "O", "O", "C", "H", "H", "H", "H", "H", "H", "H", "H", "H"],
 "positions": [[3.255, 0.276, -0.129], [2.927, 0.222, -1.444], [1.695, 0.248, -1.97], [0.441, 0.336, -1.208], [-0.603, 1.138, -1.685], [-1.79, 1.258, -0.977], [-1.959, 0.578, 0.225], [-0.946, -0.248, 0.72], [-1.135, -1.039, 2.049], [-0.099, -1.817, 2.485], [-2.325, -0.907, 2.709], [0.241, -0.363, -0.013], [2.451, 0.395, 0.387], [3.807, 0.177, -2.067], [1.634, 0.263, -3.049], [-0.472, 1.673, -2.616], [-2.583, 1.884, -1.361], [-2.882, 0.676, 0.78], [-0.257, -2.294, 3.299], [-2.4, -1.407, 3.523], [1.001, -1.049, 0.34]]}

Bonds of each atom but hydrogen, with their lengths:
O1: C2 1.356, H13 0.963
C2: O1 1.356, C3 1.340, H14 1.079
C3: C2 1.340, C4 1.470, H15 1.081
C4: C3 1.470, C5 1.400, C12 1.399
C5: C4 1.400, C6 1.387, H16 1.082
C6: C5 1.387, C7 1.391, H17 1.081
C7: C6 1.391, C8 1.398, H18 1.081
C8: C7 1.398, B9 1.558, C12 1.400
B9: C8 1.558, O10 1.367, O11 1.367
O10: B9 1.367, H19 0.957
O11: B9 1.367, H20 0.958
C12: C4 1.399, C8 1.400, H21 1.083

Double bond: C2=C3
Aromatic bonds: C4:C5, C4:C12, C5:C6, C6:C7, C7:C8, C8:C12

SMILES: O/C=C\c1cccc(B(O)O)c1